Conformers, computed (gas phase, atoms numbered as in the SMILES, hydrogens last, ±0.1 kcal/mol)

CC(C)(C)c1cccc(Cc2ccco2)c1:

conformer	shape	energy above the lowest (kcal/mol)
1	C1-C2-C5-C6 -1°; C8-C9-C10-C11 -95°; C9-C10-C11-C12 1°	0.00
2	C1-C2-C5-C6 -1°; C8-C9-C10-C11 -88°; C9-C10-C11-C12 -1°	0.01
3	C1-C2-C5-C6 -123°; C8-C9-C10-C11 -150°; C9-C10-C11-C12 -110°	0.29
4	C1-C2-C5-C6 -120°; C8-C9-C10-C11 -104°; C9-C10-C11-C12 -111°	0.60
5	C1-C2-C5-C6 -62°; C8-C9-C10-C11 27°; C9-C10-C11-C12 -114°	0.72

O=C(N[N+](=O)[O-])NC(F)(F)F:

conformer	shape	energy above the lowest (kcal/mol)
1	O1-C2-N3-N4 -170°; C2-N3-N4-O5 169°; O1-C2-N7-C8 1°; C2-N7-C8-F9 180°; hydrogen bond N7-H···O6 1.91 Å	0.00
2	O1-C2-N3-N4 -3°; C2-N3-N4-O5 -140°; O1-C2-N7-C8 -156°; C2-N7-C8-F9 -67°	6.00
3	O1-C2-N3-N4 -3°; C2-N3-N4-O5 136°; O1-C2-N7-C8 3°; C2-N7-C8-F9 180°	6.87
4	O1-C2-N3-N4 -107°; C2-N3-N4-O5 160°; O1-C2-N7-C8 -148°; C2-N7-C8-F9 -69°	7.70